Distorted molecules, computed positions (Å) and forces (eV/Å, ±0.009). Atoms in the order of the SMILES, hydrogens last

CN(C)[C@H](O)Cc1cccs1

Energy above the relaxed shape: 4.86 eV

atom  x (Å)  y (Å)  z (Å)  Fx (eV/Å)  Fy (eV/Å)  Fz (eV/Å)
C1    0.90   -1.93  0.79   -2.68      -4.35      1.72
N2    1.61   -0.86  0.25   -1.28      3.05       -1.11
C3    1.38   -0.75  -1.27  -1.82      -0.93      1.91
C4    1.23   0.44   0.93   2.76       0.11       2.13
O5    1.93   0.47   2.23   3.70       -2.19      -1.97
C6    -0.18  0.89   1.41   2.81       -3.50      -5.51
C7    -0.87  1.04   0.16   -7.55      -1.87      -4.63
C8    -2.14  0.19   -0.26  5.39       5.38       -2.58
C9    -2.59  0.56   -1.56  0.21       1.65       3.07
C10   -2.02  1.85   -1.91  -5.02      -7.38      0.58
S11   -0.84  2.27   -1.06  6.20       2.14       5.10
H12   1.32   -2.95  0.51   -0.42      1.47       -0.10
H13   -0.28  -2.04  0.64   1.97       0.66       -0.58
H14   0.90   -1.99  1.89   0.60       0.58       -0.34
H15   1.76   -1.74  -1.67  -0.06      1.83       0.00
H16   1.85   0.23   -1.48  0.01       -1.01      -0.84
H17   0.22   -0.70  -1.47  2.31       -0.03      0.12
H18   1.76   1.21   0.33   -0.98      -0.28      0.06
H19   2.90   0.03   1.97   -3.73      1.68       1.14
H20   -0.68  0.15   1.89   -1.16      -1.95      2.25
H21   -0.16  1.79   1.76   0.74       5.02       3.45
H22   -2.44  -0.60  0.25   -1.17      -3.30      2.25
H23   -3.50  0.08   -1.92  0.33       0.37       -0.65
H24   -2.31  2.11   -2.79  -1.15      2.85       -5.46

COC(=O)/C=C/C=C\c1ccco1

Energy above the relaxed shape: 8.94 eV

atom  x (Å)  y (Å)  z (Å)  Fx (eV/Å)  Fy (eV/Å)  Fz (eV/Å)
C1    -0.91  -0.65  5.00   -4.11      -5.49      -7.70
O2    -0.29  0.14   3.95   1.57       3.53       9.73
C3    -0.38  -0.17  2.80   -2.30      -6.04      -7.84
O4    -1.08  -1.21  2.54   1.72       2.46       -1.13
C5    0.42   0.67   1.81   -4.24      -5.52      -1.65
C6    0.28   0.34   0.48   8.28       14.30      5.32
C7    1.04   1.46   -0.37  -3.91      -6.72      -6.00
C8    1.06   1.37   -1.85  -2.71      -2.54      8.12
C9    0.38   0.39   -2.63  6.21       5.16       -3.87
C10   0.75   0.32   -4.09  -12.68     -16.69     17.53
C11   -0.19  -0.73  -4.27  1.16       -3.40      -6.05
C12   -0.62  -1.35  -3.10  -1.87      -2.55      -6.54
O13   -0.27  -0.58  -2.17  -0.85      -0.16      5.47
H14   -0.71  -0.31  5.87   1.08       3.24       5.50
H15   -2.15  -0.80  4.66   3.70       0.72       1.37
H16   -0.51  -1.74  4.99   -0.59      1.93       -0.50
H17   0.74   1.51   2.24   1.80       3.35       0.93
H18   -0.10  -0.39  0.13   -4.91      -9.17      -4.31
H19   1.51   2.26   -0.02  1.80       2.91       2.21
H20   1.61   2.09   -2.23  2.18       2.96       -2.54
H21   1.05   0.92   -4.55  8.21       15.39      -12.23
H22   -0.24  -1.19  -5.42  -0.46      0.82       3.34
H23   -1.27  -2.27  -3.07  0.93       1.49       0.85

COC(=O)[C@H](C=O)/C=C\C=O

Energy above the relaxed shape: 10.12 eV

atom  x (Å)  y (Å)  z (Å)  Fx (eV/Å)  Fy (eV/Å)  Fz (eV/Å)
C1    1.25   -2.33  -2.33  -11.32     -8.52      11.92
O2    0.25   -1.64  -1.42  -1.19      2.98       1.43
C3    0.64   -0.56  -0.60  12.62      -4.89      -1.46
O4    2.17   -0.57  -0.51  -7.91      0.94       -0.60
C5    -0.10  0.17   0.40   -8.44      -11.61     -10.64
C6    -1.13  0.78   -0.74  -3.31      -2.38      2.34
O7    -1.07  1.94   -0.93  -0.12      1.33       -1.37
C8    0.31   1.01   1.21   13.10      5.90       2.41
C9    -0.25  1.77   2.01   -4.20      3.79       5.58
C10   -1.67  1.64   2.37   -1.64      -4.62      -3.32
O11   -2.38  0.80   1.60   2.11       4.18       3.90
H12   1.91   -2.72  -1.66  1.10       -2.91      1.70
H13   1.76   -1.78  -2.62  12.89      15.71      -8.83
H14   0.68   -2.77  -2.98  -2.92      -3.26      -3.29
H15   -0.69  -0.73  0.82   0.06       1.47       -0.19
H16   -2.10  0.01   -1.02  2.71       1.86       0.09
H17   1.57   1.27   1.03   -3.43      -1.02      0.72
H18   0.37   2.30   2.68   0.25       1.05       0.41
H19   -2.00  1.99   3.37   -0.38      0.01       -0.80

O=N[C@H]([SiH3])CC1CCC1

Energy above the relaxed shape: 4.74 eV

atom  x (Å)  y (Å)  z (Å)  Fx (eV/Å)  Fy (eV/Å)  Fz (eV/Å)
O1    2.01   1.68   -0.96  0.67       -4.54      -3.71
N2    1.97   0.58   -1.75  -2.01      4.33       4.28
C3    0.55   -0.03  -1.58  0.61       4.99       1.40
Si4   -0.27  0.22   -3.18  3.75       2.71       -2.35
C5    -0.28  0.66   -0.38  -0.86      -0.50      -1.43
C6    0.16   0.13   0.96   -1.56      1.91       -1.30
C7    -0.80  0.53   2.18   12.26      3.10       1.48
C8    -0.25  -0.68  2.75   -2.52      -6.41      1.90
C9    0.01   -1.35  1.26   10.54      3.02       5.91
H10   0.73   -1.02  -1.52  0.39       -3.31      0.74
H11   -0.42  1.66   -3.55  -0.30      -0.14      0.51
H12   -1.42  -0.42  -3.24  -3.28      -1.98      -0.21
H13   0.77   -0.13  -4.25  -0.73      -0.38      0.47
H14   -1.32  0.28   -0.41  0.33       0.30       -0.74
H15   -0.37  1.82   -0.45  0.56       -2.08      0.05
H16   1.16   0.44   1.07   1.12       0.35       0.95
H17   -1.69  0.54   2.00   -9.22      0.07       -2.02
H18   -0.41  1.46   2.76   -1.07      -1.23      -1.16
H19   0.55   -0.72  3.49   0.22       0.56       -0.83
H20   -1.06  -1.34  3.28   1.16       0.99       -0.54
H21   -0.72  -1.79  0.87   -6.32      -3.97      -3.15
H22   1.17   -2.09  1.23   -3.74      2.22       -0.25

C[S@](=O)NC(=O)O

Energy above the relaxed shape: 1.08 eV

atom  x (Å)  y (Å)  z (Å)  Fx (eV/Å)  Fy (eV/Å)  Fz (eV/Å)
C1    1.69   1.25   0.00   -2.65      1.09       -2.51
S2    0.99   -0.11  0.83   -2.52      -1.58      -0.35
O3    1.76   -1.30  0.47   0.17       0.44       0.07
N4    -0.54  -0.14  -0.23  2.44       1.10       6.59
C5    -1.61  -0.82  0.29   1.65       0.18       0.64
O6    -1.77  -1.19  1.42   0.01       0.29       -0.39
O7    -2.40  -0.98  -0.72  -5.64      -2.83      0.38
H8    1.67   1.08   -1.09  0.73       -0.43      0.24
H9    1.02   2.13   0.04   0.31       -0.32      0.79
H10   2.61   1.42   0.40   2.15       0.45       0.67
H11   -0.30  -0.11  -1.13  0.47       -0.21      -4.34
H12   -3.25  -1.50  -0.28  2.88       1.83       -1.78

C#CC/C=C\OCC=C

Energy above the relaxed shape: 1.07 eV

atom  x (Å)  y (Å)  z (Å)  Fx (eV/Å)  Fy (eV/Å)  Fz (eV/Å)
C1    -0.09  3.81   -0.37  0.08       -0.06      -0.85
C2    -0.27  2.81   0.30   -0.54      0.74       0.10
C3    -0.60  1.72   1.27   3.49       0.85       -1.01
C4    0.59   0.77   1.34   2.09       5.05       1.65
C5    0.61   -0.48  1.03   -2.29      -0.18      -0.49
O6    -0.55  -1.10  0.62   0.54       2.97       2.13
C7    -0.33  -2.29  0.09   -0.99      -4.58      -1.80
C8    -0.01  -2.22  -1.36  0.83       -2.38      -0.84
C9    0.08   -1.09  -2.04  -0.10      1.07       0.58
H10   0.06   4.59   -1.16  -0.14      -1.10      1.33
H11   -1.37  1.16   0.93   -2.74      -1.39      -1.12
H12   -0.85  2.15   2.20   -0.13      0.39       1.04
H13   1.59   1.34   1.63   -2.17      -1.66      -0.52
H14   1.50   -0.97  1.15   1.72       -1.91      -0.16
H15   0.44   -2.91  0.61   -0.20      0.39       -0.03
H16   -1.29  -2.88  0.16   0.81       0.39       0.16
H17   0.21   -3.23  -1.91  -0.46      1.85       1.13
H18   0.38   -1.11  -3.04  0.19       0.04       -1.24
H19   -0.08  -0.11  -1.59  0.02       -0.46      -0.07